Computed positions (Å), relaxed positions (Å), forces (eV/Å, ±0.009) and work on the way back, half of force times distance (eV), distorted molecules. Atoms in the order of the SMILES, hydrogens last

**CCc1nccc(-c2ccc(N)cc2)n1**

atom x y z x0 y0 z0 Fx Fy Fz work
C1 -3.292 -1.930 1.977 -3.292 -1.930 1.977 -0.010 0.006 0.018 0.000
C2 -3.370 -1.514 0.510 -3.370 -1.514 0.510 0.127 -0.114 -0.064 0.000
C3 -2.577 -0.265 0.272 -2.577 -0.265 0.272 -0.664 -2.648 0.224 0.000
N4 -3.230 0.899 0.355 -3.230 0.899 0.355 -1.759 -5.877 0.644 0.000
C5 -2.331 1.708 0.149 -2.487 1.993 0.163 -8.518 13.647 0.942 2.616
C6 -1.130 1.945 -0.093 -1.130 1.945 -0.093 7.846 -1.759 -1.382 0.000
C7 -0.531 0.685 -0.135 -0.531 0.685 -0.135 1.832 -0.484 -0.298 0.000
C8 0.909 0.495 -0.383 0.909 0.495 -0.383 -0.025 -0.231 0.002 0.000
C9 1.832 1.526 -0.201 1.832 1.526 -0.201 -0.019 0.005 -0.018 0.000
C10 3.184 1.327 -0.434 3.184 1.327 -0.434 0.013 0.045 0.016 0.000
C11 3.652 0.085 -0.868 3.652 0.085 -0.868 0.023 -0.012 -0.009 0.000
N12 5.013 -0.137 -1.052 5.013 -0.137 -1.052 -0.042 0.028 0.004 0.000
C13 2.732 -0.951 -1.052 2.732 -0.951 -1.052 -0.011 -0.034 -0.022 0.000
C14 1.385 -0.749 -0.807 1.385 -0.749 -0.807 0.087 -0.009 -0.002 0.000
N15 -1.270 -0.419 0.042 -1.270 -0.419 0.042 -0.136 -0.052 0.012 0.000
H16 -3.868 -2.836 2.153 -3.868 -2.836 2.153 0.002 0.008 -0.002 0.000
H17 -3.688 -1.143 2.618 -3.688 -1.143 2.618 -0.006 -0.002 0.011 0.000
H18 -2.259 -2.117 2.265 -2.259 -2.117 2.265 0.016 -0.004 0.000 0.000
H19 -2.967 -2.305 -0.121 -2.967 -2.305 -0.121 -0.030 -0.031 0.010 0.000
H20 -4.404 -1.326 0.228 -4.404 -1.326 0.228 -0.007 0.011 -0.007 0.000
H21 -3.009 2.940 0.212 -3.009 2.940 0.212 1.890 -2.587 -0.217 0.000
H22 -0.572 2.851 -0.273 -0.572 2.851 -0.273 -0.589 0.098 0.109 0.000
H23 1.504 2.494 0.149 1.504 2.494 0.149 0.004 0.025 0.014 0.000
H24 3.885 2.136 -0.269 3.885 2.136 -0.269 -0.013 -0.015 -0.004 0.000
H25 5.237 -0.897 -1.671 5.237 -0.897 -1.671 0.008 -0.012 -0.004 0.000
H26 5.556 0.686 -1.252 5.556 0.686 -1.252 -0.006 -0.002 0.004 0.000
H27 3.082 -1.920 -1.386 3.082 -1.920 -1.386 -0.004 0.007 0.008 0.000
H28 0.680 -1.554 -0.946 0.680 -1.554 -0.946 -0.010 -0.011 0.008 0.000

Sum of the work: 2.616 eV. Energy above the relaxed shape: 3.043 eV

**O=C(O)CCC(=O)SCc1cccs1**

atom x y z x0 y0 z0 Fx Fy Fz work
O1 0.231 -1.683 -1.966 0.230 -1.726 -1.983 0.671 -1.482 1.806 0.016
C2 -0.220 -0.983 -2.795 -0.203 -0.981 -2.821 0.864 1.013 -2.086 0.035
O3 0.457 -0.676 -3.932 0.470 -0.675 -3.947 0.940 -0.616 -0.197 0.007
C4 -1.518 -0.325 -2.802 -1.548 -0.310 -2.779 -1.930 1.077 1.071 0.049
C5 -2.184 -0.421 -1.394 -2.169 -0.400 -1.399 2.110 1.474 -1.320 0.035
C6 -1.334 0.433 -0.442 -1.388 0.417 -0.392 -4.272 -3.581 2.173 0.198
O7 -0.521 1.188 -0.739 -0.530 1.208 -0.704 3.232 2.938 -1.166 -0.006
S8 -1.887 0.139 1.314 -1.885 0.128 1.283 0.036 -0.093 -1.139 0.018
C9 -0.728 1.242 2.100 -0.720 1.245 2.120 -0.082 0.752 1.364 0.014
C10 0.600 0.635 2.363 0.617 0.631 2.358 0.834 -0.037 -1.187 0.010
C11 1.720 0.668 1.548 1.721 0.691 1.552 -1.449 1.347 -0.317 0.014
C12 2.785 -0.032 2.109 2.820 -0.046 2.071 3.378 -0.123 -2.364 0.105
C13 2.550 -0.648 3.267 2.529 -0.654 3.259 -1.421 -0.435 1.388 0.011
S14 0.896 -0.332 3.712 0.921 -0.333 3.749 0.364 -0.598 1.048 0.024
H15 1.301 -1.190 -3.920 1.304 -1.159 -3.903 -0.963 0.591 0.112 0.009
H16 -2.150 -0.818 -3.527 -2.182 -0.804 -3.517 -0.125 -0.114 -0.309 0.000
H17 -1.418 0.740 -3.117 -1.428 0.723 -3.095 0.009 -0.859 0.227 0.010
H18 -3.163 -0.028 -1.415 -3.191 -0.017 -1.416 -1.120 0.587 -0.016 0.019
H19 -2.239 -1.411 -1.047 -2.211 -1.432 -1.054 0.112 -1.305 0.477 0.014
H20 -0.624 2.130 1.464 -0.623 2.125 1.489 -0.023 -0.184 0.250 0.004
H21 -1.172 1.530 3.091 -1.209 1.526 3.051 0.163 -0.069 -1.055 0.018
H22 1.721 1.276 0.625 1.727 1.230 0.617 0.194 -0.643 0.622 0.013
H23 3.791 -0.120 1.585 3.781 -0.121 1.588 -1.432 0.194 0.787 0.008
H24 3.176 -1.272 3.890 3.169 -1.265 3.871 -0.091 0.166 -0.171 0.003

Sum of the work: 0.628 eV. Energy above the relaxed shape: 0.626 eV